Computed positions (Å), relaxed molecules. Atoms in the order of the SMILES, hydrogens last

# C#CCC(=O)/C(=C/C=C)C(F)(F)F

20
C#CCC(=O)/C(=C/C=C)C(F)(F)F
C -0.271 -0.062 -3.365
C 0.569 -0.567 -2.665
C 1.578 -1.137 -1.779
C 1.546 -0.512 -0.389
O 2.573 -0.111 0.109
C 0.245 -0.325 0.336
C 0.166 0.725 1.177
C -0.982 1.156 1.950
C -0.912 2.237 2.737
C -0.932 -1.241 0.148
F -1.383 -1.689 1.330
F -1.966 -0.642 -0.452
F -0.627 -2.325 -0.573
H -1.015 0.371 -3.986
H 1.431 -2.214 -1.691
H 2.579 -0.962 -2.166
H 1.064 1.325 1.269
H -1.904 0.597 1.882
H -1.762 2.567 3.313
H 0.004 2.809 2.818

# COC(=O)CSSCOC(F)(F)F

20
COC(=O)CSSCOC(F)(F)F
C -1.980 -1.095 -1.335
O -0.924 -1.665 -0.548
C 0.305 -1.343 -0.964
O 0.541 -0.653 -1.919
C 1.349 -1.993 -0.084
S 2.806 -0.955 0.161
S 2.160 0.393 1.535
C 1.298 1.621 0.528
O -0.097 1.338 0.355
C -0.909 1.900 1.263
F -0.918 3.235 1.176
F -2.137 1.463 1.044
F -0.568 1.604 2.519
H -1.929 -1.465 -2.356
H -2.899 -1.409 -0.856
H -1.894 -0.013 -1.336
H 0.928 -2.280 0.876
H 1.710 -2.889 -0.593
H 1.727 1.615 -0.468
H 1.427 2.591 1.003

# C(=C/[C@@H]1CO1)/C=C/C1CC1

22
C(=C/[C@@H]1CO1)/C=C/C1CC1
C -0.160 1.330 -1.023
C -0.856 2.259 -0.348
C -1.179 2.222 1.086
C -2.393 2.875 1.588
O -1.120 3.489 1.765
C 0.427 0.121 -0.471
C 1.099 -0.762 -1.225
C 1.715 -2.015 -0.742
C 0.911 -3.295 -0.746
C 1.303 -2.647 0.553
H -0.009 1.483 -2.085
H -1.225 3.131 -0.876
H -0.779 1.405 1.672
H -2.859 2.508 2.493
H -3.046 3.372 0.881
H 0.331 -0.064 0.591
H 1.205 -0.557 -2.287
H 2.755 -2.138 -1.016
H -0.123 -3.219 -1.044
H 1.413 -4.205 -1.035
H 2.069 -3.121 1.147
H 0.520 -2.171 1.122

# N#C[C@@](N)(CCO)CCCl

21
N#C[C@@](N)(CCO)CCCl
N 0.867 -1.795 -2.529
C 0.501 -1.310 -1.544
C 0.028 -0.705 -0.274
N -0.498 -1.728 0.633
C 1.231 -0.016 0.395
C 0.890 0.760 1.659
O 0.467 -0.065 2.724
C -1.126 0.255 -0.595
C -0.731 1.400 -1.505
Cl -2.158 2.404 -1.868
H 0.201 -2.442 0.798
H -1.302 -2.186 0.220
H 1.698 0.657 -0.327
H 1.971 -0.782 0.635
H 0.142 1.532 1.442
H 1.786 1.274 2.001
H -0.179 -0.681 2.358
H -1.518 0.640 0.344
H -1.926 -0.313 -1.073
H -0.341 1.045 -2.455
H -0.001 2.058 -1.040